**Interaction energies of NC[C@@H](Cl)C[SiH3] and acetaldehyde, CC=O, Si···O, calculated (isolated molecules, molecules kept rigid in the shapes that they have in contact, zero with the same shapes far apart, from a machine-learned potential, ±0.4 kJ/mol)**

distance (Å): energy (kJ/mol)
- 2.98: -13.2
- 3.18: -17.3
- 3.38: -18.3
- 3.58: -17.7
- 3.78: -16.2
- 4.08: -13.6
- 4.38: -11.0
- 4.88: -7.5
- 5.38: -5.1
- 6.38: -2.4
- 7.38: -1.2
- 9.38: -0.4